Computed heats of reaction (gas phase, 298.15 K, ±2 to 4 kJ/mol):

reaction: type | heat of reaction (kJ/mol) | Gibbs energy of reaction (kJ/mol)
CCCC(CN)CCOC(C)=O ⇌ CC(=O)OCCC(CN)C1CC1 + [H][H]: reverse of the opening of the three-membered ring with hydrogen | 146 | 116
CCCOC(C)=O + NCCC1CC1 ⇌ CC(=O)OCCC(CN)C1CC1 + C: reverse of the exchange of groups with methane | -16 | -4
CC(=O)OCCC(CN)C(C)C ⇌ CC(=O)OCCC(CN)C1CC1 + [H][H]: reverse of the opening of the three-membered ring with hydrogen | 149 | 113
CC(=O)OCCC(CN)C1(Cl)CC1 + Cl ⇌ CC(=O)OCCC(CN)C1CC1 + ClCl: reverse of the chlorination of a saturated carbon | 128 | 123
CC(=O)O + NCC(CCO)C1CC1 ⇌ CC(=O)OCCC(CN)C1CC1 + O: reverse of the hydrolysis of the C(=O)-O bond | -13 | -11
CC(=O)OCCC(C(N)Cl)C1CC1 + Cl ⇌ CC(=O)OCCC(CN)C1CC1 + ClCl: reverse of the chlorination of a saturated carbon | 152 | 148
COC(O)(CCc1ccccc1)c1cccc(C=O)c1 ⇌ O=Cc1cccc(C(=O)CCc2ccccc2)c1 + CO: reverse of the addition of methanol to the carbonyl group | 35 | -21
C=O + Cc1cccc(C(=O)CCc2ccccc2)c1 ⇌ O=Cc1cccc(C(=O)CCc2ccccc2)c1 + C: reverse of the exchange of groups with methane | -52 | -43
O=Cc1cc(C(=O)CCc2ccccc2)ccc1Cl + Cl ⇌ O=Cc1cccc(C(=O)CCc2ccccc2)c1 + ClCl: reverse of the chlorination of the aromatic ring | 116 | 113
CC(=O)c1cccc(C=O)c1 + CCc1ccccc1 ⇌ O=Cc1cccc(C(=O)CCc2ccccc2)c1 + C: reverse of the exchange of groups with methane | -14 | 2
O=C(CCc1ccccc1)c1cccc(C(O)O)c1 ⇌ O=Cc1cccc(C(=O)CCc2ccccc2)c1 + O: reverse of the hydration of the carbonyl group | 15 | -33
O=C(CCc1ccccc1)c1cccc(CO)c1 ⇌ O=Cc1cccc(C(=O)CCc2ccccc2)c1 + [H][H]: reverse of the hydrogenation of the C=O bond | 64 | 28
N#CC(O)c1cccc(C(=O)CCc2ccccc2)c1 ⇌ O=Cc1cccc(C(=O)CCc2ccccc2)c1 + C#N: reverse of the addition of hydrogen cyanide to the carbonyl group | 50 | 1
O=Cc1cccc(C(=O)CC(Cl)c2ccccc2)c1 + Cl ⇌ O=Cc1cccc(C(=O)CCc2ccccc2)c1 + ClCl: reverse of the chlorination of a saturated carbon | 119 | 117
CC(=O)NCC(CCC#N)C(C)Cl + Cl ⇌ CCC(CCC#N)CNC(C)=O + ClCl: reverse of the chlorination of a saturated carbon | 125 | 119
CCCC#N + CCCCNC(C)=O ⇌ CCC(CCC#N)CNC(C)=O + C: reverse of the exchange of groups with methane | -23 | -11
CC(=O)O + CCC(CN)CCC#N ⇌ CCC(CCC#N)CNC(C)=O + O: reverse of the hydrolysis of the C(=O)-N bond | -34 | -26
CCC(CNC(C)=O)CC(Cl)C#N + Cl ⇌ CCC(CCC#N)CNC(C)=O + ClCl: reverse of the chlorination of a saturated carbon | 97 | 91
CCC(CCC(N)=O)CNC(C)=O ⇌ CCC(CCC#N)CNC(C)=O + O: reverse of the addition of water to the C≡N bond | 81 | 29
CCC#N + CCC(C)CNC(C)=O ⇌ CCC(CCC#N)CNC(C)=O + C: reverse of the exchange of groups with methane | -19 | -6
CCc1cccc(S)c1 + CF ⇌ FCCc1cccc(S)c1 + C: reverse of the exchange of groups with methane | -25 | -20
FC(Cl)Cc1cccc(S)c1 + Cl ⇌ FCCc1cccc(S)c1 + ClCl: reverse of the chlorination of a saturated carbon | 131 | 127
CCF + Cc1cccc(S)c1 ⇌ FCCc1cccc(S)c1 + C: reverse of the exchange of groups with methane | -9 | 1
O=[N+]([O-])c1c(S)cccc1CCF + O ⇌ FCCc1cccc(S)c1 + O[N+](=O)[O-]: reverse of the nitration of the aromatic ring with nitric acid | 111 | 101
O=[N+]([O-])c1cc(S)cc(CCF)c1 + O ⇌ FCCc1cccc(S)c1 + O[N+](=O)[O-]: reverse of the nitration of the aromatic ring with nitric acid | 125 | 117
FCCc1cc(S)ccc1Cl + Cl ⇌ FCCc1cccc(S)c1 + ClCl: reverse of the chlorination of the aromatic ring | 123 | 120
FCCc1ccc(Cl)c(S)c1 + Cl ⇌ FCCc1cccc(S)c1 + ClCl: reverse of the chlorination of the aromatic ring | 122 | 119
FCC(Cl)c1cccc(S)c1 + Cl ⇌ FCCc1cccc(S)c1 + ClCl: reverse of the chlorination of a saturated carbon | 117 | 113
CN(CCl)c1cccc(NCC(F)(F)F)c1 + Cl ⇌ CN(C)c1cccc(NCC(F)(F)F)c1 + ClCl: reverse of the chlorination of a saturated carbon | 137 | 133
CN(C)c1cc(NCC(F)(F)F)ccc1[N+](=O)[O-] + O ⇌ CN(C)c1cccc(NCC(F)(F)F)c1 + O[N+](=O)[O-]: reverse of the nitration of the aromatic ring with nitric acid | 113 | 105
CN(C)c1cccc(NCC(F)(F)F)c1Cl + Cl ⇌ CN(C)c1cccc(NCC(F)(F)F)c1 + ClCl: reverse of the chlorination of the aromatic ring | 118 | 112
CC(F)(F)F + CNc1cccc(N(C)C)c1 ⇌ CN(C)c1cccc(NCC(F)(F)F)c1 + C: reverse of the exchange of groups with methane | -3 | 5
CCNc1cccc(N(C)C)c1 + FC(F)F ⇌ CN(C)c1cccc(NCC(F)(F)F)c1 + C: reverse of the exchange of groups with methane | -30 | -21
CN(C)c1cc(NCC(F)(F)F)cc([N+](=O)[O-])c1 + O ⇌ CN(C)c1cccc(NCC(F)(F)F)c1 + O[N+](=O)[O-]: reverse of the nitration of the aromatic ring with nitric acid | 133 | 127
CN(C)c1cccc(NC(Cl)C(F)(F)F)c1 + Cl ⇌ CN(C)c1cccc(NCC(F)(F)F)c1 + ClCl: reverse of the chlorination of a saturated carbon | 123 | 120
CN(C)c1ccc(Cl)c(NCC(F)(F)F)c1 + Cl ⇌ CN(C)c1cccc(NCC(F)(F)F)c1 + ClCl: reverse of the chlorination of the aromatic ring | 127 | 125
CC(C)c1ccc(-c2ccccc2)[nH]1 ⇌ c1ccc(-c2ccc(C3CC3)[nH]2)cc1 + [H][H]: reverse of the opening of the three-membered ring with hydrogen | 154 | 121
O=[N+]([O-])c1ccccc1-c1ccc(C2CC2)[nH]1 + O ⇌ c1ccc(-c2ccc(C3CC3)[nH]2)cc1 + O[N+](=O)[O-]: reverse of the nitration of the aromatic ring with nitric acid | 114 | 106
ClC1CC1c1ccc(-c2ccccc2)[nH]1 + Cl ⇌ c1ccc(-c2ccc(C3CC3)[nH]2)cc1 + ClCl: reverse of the chlorination of a saturated carbon | 119 | 116
Clc1ccc(-c2ccc(C3CC3)[nH]2)cc1 + Cl ⇌ c1ccc(-c2ccc(C3CC3)[nH]2)cc1 + ClCl: reverse of the chlorination of the aromatic ring | 123 | 121
Clc1ccccc1-c1ccc(C2CC2)[nH]1 + Cl ⇌ c1ccc(-c2ccc(C3CC3)[nH]2)cc1 + ClCl: reverse of the chlorination of the aromatic ring | 120 | 116
ClC1(c2ccc(-c3ccccc3)[nH]2)CC1 + Cl ⇌ c1ccc(-c2ccc(C3CC3)[nH]2)cc1 + ClCl: reverse of the chlorination of a saturated carbon | 123 | 120
CCCc1ccc(-c2ccccc2)[nH]1 ⇌ c1ccc(-c2ccc(C3CC3)[nH]2)cc1 + [H][H]: reverse of the opening of the three-membered ring with hydrogen | 151 | 118
O=[N+]([O-])c1cc(C2CC2)[nH]c1-c1ccccc1 + O ⇌ c1ccc(-c2ccc(C3CC3)[nH]2)cc1 + O[N+](=O)[O-]: reverse of the nitration of the aromatic ring with nitric acid | 123 | 117
CC#CC1CCC(c2ccc(C#N)cc2[N+](=O)[O-])C1=O + O ⇌ CC#CC1CCC(c2ccc(C#N)cc2)C1=O + O[N+](=O)[O-]: reverse of the nitration of the aromatic ring with nitric acid | 109 | 101
CC#CC1CCC(c2ccc(C#N)cc2)C1(O)C#N ⇌ CC#CC1CCC(c2ccc(C#N)cc2)C1=O + C#N: reverse of the addition of hydrogen cyanide to the carbonyl group | 52 | 5
CC#CC1CCC(Cl)(c2ccc(C#N)cc2)C1=O + Cl ⇌ CC#CC1CCC(c2ccc(C#N)cc2)C1=O + ClCl: reverse of the chlorination of a saturated carbon | 114 | 110
CC#CC1CCC(c2ccc(C#N)cc2)C1(O)OC ⇌ CC#CC1CCC(c2ccc(C#N)cc2)C1=O + CO: reverse of the addition of methanol to the carbonyl group | 42 | -14
CC#CC1CCC(c2ccc(C#N)c(Cl)c2)C1=O + Cl ⇌ CC#CC1CCC(c2ccc(C#N)cc2)C1=O + ClCl: reverse of the chlorination of the aromatic ring | 116 | 113
CC#CC1CCC(c2ccc(C#N)cc2Cl)C1=O + Cl ⇌ CC#CC1CCC(c2ccc(C#N)cc2)C1=O + ClCl: reverse of the chlorination of the aromatic ring | 117 | 113
CC=CC1CCC(c2ccc(C#N)cc2)C1=O ⇌ CC#CC1CCC(c2ccc(C#N)cc2)C1=O + [H][H]: reverse of the hydrogenation of the C#C bond to C=C | 166 | 124
CC#CC1CCC(c2ccc(C#N)cc2)C1=NC + O ⇌ CC#CC1CCC(c2ccc(C#N)cc2)C1=O + CN: reverse of the imine formation with methylamine | 10 | 4
C=NCSC + CCS ⇌ CSCN=CCS + C: reverse of the exchange of groups with methane | -35 | -27
CC=NCSC + CS ⇌ CSCN=CCS + C: reverse of the exchange of groups with methane | -13 | -3
CSC(Cl)N=CCS + Cl ⇌ CSCN=CCS + ClCl: reverse of the chlorination of a saturated carbon | 125 | 122
CS(=O)CN=CCS + O ⇌ CSCN=CCS + OO: reverse of the oxidation of the sulfur atom with hydrogen peroxide | 225 | 216
SCC=NCSCCl + Cl ⇌ CSCN=CCS + ClCl: reverse of the chlorination of a saturated carbon | 116 | 112
CSCNCCS ⇌ CSCN=CCS + [H][H]: reverse of the hydrogenation of the C=N bond | 93 | 55